Bond dissociation enthalpies (calculated, isolated molecules, 298.15 K, some bonds left out, from a machine-learned potential, ±2 kJ/mol):

CC1CNCCO1

| bond | radicals formed | bond dissociation enthalpy (kJ/mol) |
| --- | --- | --- |
| C-C | [CH3] + [CH]1CNCCO1 | 376.1 |
| C-H | [CH2]C1CNCCO1 + [H] | 430.0 |
| C-H | C[C]1CNCCO1 + [H] | 401.0 |
| C-H | CC1[CH]NCCO1 + [H] | 389.0 |
| N-H | CC1C[N]CCO1 + [H] | 395.8 |
| C-H | CC1CN[CH]CO1 + [H] | 388.7 |
| C-H | CC1CNC[CH]O1 + [H] | 405.4 |

CCC1CN(Br)CCO1

| bond | radicals formed | bond dissociation enthalpy (kJ/mol) |
| --- | --- | --- |
| C-C | [CH3] + [CH2]C1CN(Br)CCO1 | 380.5 |
| C-C | [CH2]C + BrN1C[CH]OCC1 | 372.5 |
| Br-N | CCC1C[N]CCO1 + [Br] | 201.2 |
| C-H | [CH2]CC1CN(Br)CCO1 + [H] | 425.3 |
| C-H | C[CH]C1CN(Br)CCO1 + [H] | 418.9 |
| C-H | CC[C]1CN(Br)CCO1 + [H] | 403.3 |
| C-H | CCC1CN(Br)C[CH]O1 + [H] | 407.0 |

CCC1CN(C#N)CCO1

| bond | radicals formed | bond dissociation enthalpy (kJ/mol) |
| --- | --- | --- |
| C-C | [CH3] + [CH2]C1CN(C#N)CCO1 | 381.1 |
| C-C | [CH2]C + N#CN1C[CH]OCC1 | 374.7 |
| C-N | CCC1C[N]CCO1 + [C]#N | 459.1 |
| C-H | [CH2]CC1CN(C#N)CCO1 + [H] | 425.9 |
| C-H | C[CH]C1CN(C#N)CCO1 + [H] | 418.7 |
| C-H | CC[C]1CN(C#N)CCO1 + [H] | 404.7 |
| C-H | CCC1[CH]N(C#N)CCO1 + [H] | 401.2 |
| C-H | CCC1CN(C#N)[CH]CO1 + [H] | 400.8 |
| C-H | CCC1CN(C#N)C[CH]O1 + [H] | 408.6 |

CCC1CN(C(=O)O)CCO1

| bond | radicals formed | bond dissociation enthalpy (kJ/mol) |
| --- | --- | --- |
| C-C | [CH3] + [CH2]C1CN(C(=O)O)CCO1 | 380.6 |
| C-C | [CH2]C + O=C(O)N1C[CH]OCC1 | 373.0 |
| C-N | CCC1C[N]CCO1 + O=[C]O | 404.5 |
| C-O | CCC1CN([C]=O)CCO1 + [OH] | 451.8 |
| C-H | [CH2]CC1CN(C(=O)O)CCO1 + [H] | 427.0 |
| C-H | C[CH]C1CN(C(=O)O)CCO1 + [H] | 418.6 |
| C-H | CC[C]1CN(C(=O)O)CCO1 + [H] | 403.3 |
| C-H | CCC1[CH]N(C(=O)O)CCO1 + [H] | 397.3 |
| O-H | CCC1CN(C([O])=O)CCO1 + [H] | 453.0 |
| C-H | CCC1CN(C(=O)O)[CH]CO1 + [H] | 395.4 |
| C-H | CCC1CN(C(=O)O)C[CH]O1 + [H] | 407.2 |

CCC1CN(C(=O)OC)CCO1

| bond | radicals formed | bond dissociation enthalpy (kJ/mol) |
| --- | --- | --- |
| C-C | [CH3] + [CH2]C1CN(C(=O)OC)CCO1 | 380.7 |
| C-C | [CH2]C + COC(=O)N1C[CH]OCC1 | 372.7 |
| C-N | CCC1C[N]CCO1 + CO[C]=O | 404.8 |
| C-O | CCC1CN([C]=O)CCO1 + C[O] | 410.6 |
| C-O | CCC1CN(C([O])=O)CCO1 + [CH3] | 357.8 |
| C-H | [CH2]CC1CN(C(=O)OC)CCO1 + [H] | 425.4 |
| C-H | C[CH]C1CN(C(=O)OC)CCO1 + [H] | 419.1 |
| C-H | CC[C]1CN(C(=O)OC)CCO1 + [H] | 403.0 |
| C-H | CCC1[CH]N(C(=O)OC)CCO1 + [H] | 394.4 |
| C-H | [CH2]OC(=O)N1CCOC(CC)C1 + [H] | 415.0 |
| C-H | CCC1CN(C(=O)OC)[CH]CO1 + [H] | 394.3 |
| C-H | CCC1CN(C(=O)OC)C[CH]O1 + [H] | 406.9 |

CCC1CN(C)CCO1

| bond | radicals formed | bond dissociation enthalpy (kJ/mol) |
| --- | --- | --- |
| C-C | [CH3] + [CH2]C1CN(C)CCO1 | 379.7 |
| C-C | [CH2]C + CN1C[CH]OCC1 | 371.2 |
| C-N | CCC1C[N]CCO1 + [CH3] | 335.5 |
| C-H | [CH2]CC1CN(C)CCO1 + [H] | 425.1 |
| C-H | C[CH]C1CN(C)CCO1 + [H] | 418.2 |
| C-H | CC[C]1CN(C)CCO1 + [H] | 402.5 |
| C-H | CCC1[CH]N(C)CCO1 + [H] | 389.5 |
| C-H | [CH2]N1CCOC(CC)C1 + [H] | 389.4 |
| C-H | CCC1CN(C)[CH]CO1 + [H] | 389.3 |
| C-H | CCC1CN(C)C[CH]O1 + [H] | 410.7 |

CCC1CN(C2CC2)CCO1

| bond | radicals formed | bond dissociation enthalpy (kJ/mol) |
| --- | --- | --- |
| C-C | [CH3] + [CH2]C1CN(C2CC2)CCO1 | 379.6 |
| C-C | [CH2]C + [CH]1CN(C2CC2)CCO1 | 371.4 |
| C-N | CCC1C[N]CCO1 + [CH]1CC1 | 382.8 |
| C-H | [CH2]CC1CN(C2CC2)CCO1 + [H] | 424.7 |
| C-H | C[CH]C1CN(C2CC2)CCO1 + [H] | 418.2 |
| C-H | CC[C]1CN(C2CC2)CCO1 + [H] | 402.5 |
| C-H | CCC1[CH]N(C2CC2)CCO1 + [H] | 393.4 |
| C-H | CCC1CN([C]2CC2)CCO1 + [H] | 417.6 |
| C-H | CCC1CN(C2[CH]C2)CCO1 + [H] | 458.1 |
| C-H | CCC1CN(C2CC2)[CH]CO1 + [H] | 393.6 |
| C-H | CCC1CN(C2CC2)C[CH]O1 + [H] | 408.1 |

CCC1CN(CC)CCO1

| bond | radicals formed | bond dissociation enthalpy (kJ/mol) |
| --- | --- | --- |
| C-C | [CH3] + [CH2]C1CN(CC)CCO1 | 379.6 |
| C-C | [CH2]C + CCN1C[CH]OCC1 | 370.7 |
| C-N | CCC1C[N]CCO1 + [CH2]C | 335.0 |
| C-C | [CH2]N1CCOC(CC)C1 + [CH3] | 342.7 |
| C-H | [CH2]CC1CN(CC)CCO1 + [H] | 424.6 |
| C-H | C[CH]C1CN(CC)CCO1 + [H] | 418.3 |
| C-H | CC[C]1CN(CC)CCO1 + [H] | 402.0 |
| C-H | CCC1[CH]N(CC)CCO1 + [H] | 389.1 |
| C-H | C[CH]N1CCOC(CC)C1 + [H] | 386.8 |
| C-H | [CH2]CN1CCOC(CC)C1 + [H] | 423.0 |
| C-H | CCC1CN(CC)[CH]CO1 + [H] | 389.2 |
| C-H | CCC1CN(CC)C[CH]O1 + [H] | 406.3 |